Conformers, computed (isolated molecules, atoms numbered as in the SMILES, hydrogens last, from a machine-learned potential, ±0.004 eV)

C#CC[C@H](C#N)Cc1ccccc1:

| conformer | shape | ΔE (eV) |
| --- | --- | --- |
| 1 | C2-C3-C4-C5 -175°; C3-C4-C7-C8 57°; C4-C7-C8-C9 -98° | 0.000 |
| 2 | C2-C3-C4-C5 65°; C3-C4-C7-C8 -61°; C4-C7-C8-C9 99° | 0.019 |
| 3 | C2-C3-C4-C5 -173°; C3-C4-C7-C8 -172°; C4-C7-C8-C9 -89° | 0.028 |
| 4 | C2-C3-C4-C5 -63°; C3-C4-C7-C8 56°; C4-C7-C8-C9 -99° | 0.065 |

O=C(O)C[C@H](O)/C=C/CO:

| conformer | shape | ΔE (eV) |
| --- | --- | --- |
| 1 | O1-C2-O3-H11 -1°; O1-C2-C4-C5 -28°; C2-C4-C5-O6 63°; C4-C5-O6-H15 -57°; C4-C5-C7-C8 -11°; hydrogen bond O6-H···O1 2.04 Å | 0.000 |
| 2 | O1-C2-O3-H11 -1°; O1-C2-C4-C5 -36°; C2-C4-C5-O6 62°; C4-C5-O6-H15 -51°; C4-C5-C7-C8 123°; hydrogen bond O6-H···O1 2.00 Å | 0.002 |
| 3 | O1-C2-O3-H11 -1°; O1-C2-C4-C5 -30°; C2-C4-C5-O6 62°; C4-C5-O6-H15 -53°; C4-C5-C7-C8 124°; hydrogen bond O6-H···O1 2.01 Å | 0.003 |
| 4 | O1-C2-O3-H11 -1°; O1-C2-C4-C5 -16°; C2-C4-C5-O6 62°; C4-C5-O6-H15 -59°; C4-C5-C7-C8 -110°; hydrogen bond O6-H···O1 2.09 Å | 0.005 |
| 5 | O1-C2-O3-H11 -1°; O1-C2-C4-C5 -17°; C2-C4-C5-O6 62°; C4-C5-O6-H15 -61°; C4-C5-C7-C8 -116°; hydrogen bond O6-H···O1 2.10 Å | 0.038 |

O=C(O)C[C@H](O)/C=C\CO:

| conformer | shape | ΔE (eV) |
| --- | --- | --- |
| 1 | O1-C2-O3-H11 1°; O1-C2-C4-C5 20°; C2-C4-C5-O6 -172°; C4-C5-O6-H15 -180°; C4-C5-C7-C8 -113°; hydrogen bond O10-H···O1 1.92 Å | 0.000 |
| 2 | O1-C2-O3-H11 -1°; O1-C2-C4-C5 5°; C2-C4-C5-O6 68°; C4-C5-O6-H15 -93°; C4-C5-C7-C8 116°; hydrogen bond O6-H···O10 1.72 Å; hydrogen bond O10-H···O1 1.86 Å | 0.014 |
| 3 | O1-C2-O3-H11 1°; O1-C2-C4-C5 11°; C2-C4-C5-O6 -60°; C4-C5-O6-H15 61°; C4-C5-C7-C8 93°; hydrogen bond O6-H···O1 2.05 Å; hydrogen bond O10-H···O6 2.04 Å | 0.028 |
| 4 | O1-C2-O3-H11 178°; O1-C2-C4-C5 -141°; C2-C4-C5-O6 -64°; C4-C5-O6-H15 176°; C4-C5-C7-C8 -164°; hydrogen bond O3-H···O6 1.78 Å; hydrogen bond O6-H···O10 1.91 Å | 0.089 |
| 5 | O1-C2-O3-H11 -1°; O1-C2-C4-C5 -17°; C2-C4-C5-O6 61°; C4-C5-O6-H15 -59°; C4-C5-C7-C8 -108°; hydrogen bond O6-H···O1 2.08 Å | 0.091 |

CC(C)CC(=O)/N=C/CCO:

| conformer | shape | ΔE (eV) |
| --- | --- | --- |
| 1 | C1-C2-C4-C5 167°; C2-C4-C5-O6 -4°; C4-C5-N7-C8 135°; N7-C8-C9-C10 -7°; C8-C9-C10-O11 64°; hydrogen bond O11-H···N7 2.17 Å | 0.000 |
| 2 | C1-C2-C4-C5 62°; C2-C4-C5-O6 -104°; C4-C5-N7-C8 140°; N7-C8-C9-C10 -7°; C8-C9-C10-O11 63°; hydrogen bond O11-H···N7 2.16 Å | 0.011 |
| 3 | C1-C2-C4-C5 -60°; C2-C4-C5-O6 -10°; C4-C5-N7-C8 -140°; N7-C8-C9-C10 5°; C8-C9-C10-O11 -63°; hydrogen bond O11-H···N7 2.17 Å | 0.050 |
| 4 | C1-C2-C4-C5 -63°; C2-C4-C5-O6 87°; C4-C5-N7-C8 -135°; N7-C8-C9-C10 8°; C8-C9-C10-O11 -64°; hydrogen bond O11-H···N7 2.15 Å | 0.051 |
| 5 | C1-C2-C4-C5 -75°; C2-C4-C5-O6 -107°; C4-C5-N7-C8 -141°; N7-C8-C9-C10 4°; C8-C9-C10-O11 -64°; hydrogen bond O11-H···N7 2.18 Å | 0.067 |